Computed vibrations (isolated molecules, harmonic)

C#CCC(=N)C(=C)C, C7H9N

Vibrational wavenumbers, cm⁻¹: 62, 92, 136, 187, 265, 324, 337, 363, 428, 482, 569, 594, 649, 668, 709, 814, 909, 922, 929, 974, 1008, 1025, 1065, 1074, 1238, 1274, 1315, 1412, 1443, 1450, 1471, 1478, 1500, 1659, 1690, 2181, 3049, 3052, 3089, 3124, 3139, 3159, 3245, 3439, 3462
Zero-point energy: 368 kJ/mol
Entropy at 298.15 K (vibrations below 60 cm^-1 counted as 60): 382.8 J/(mol K)
Rotational constants (GHz): 4.925, 1.192, 0.971

C#CCC(=N)C(C)=O, C6H7NO

Vibrational wavenumbers, cm⁻¹: 58, 70, 118, 131, 237, 319, 342, 352, 429, 540, 597, 603, 650, 670, 804, 860, 910, 996, 1007, 1045, 1064, 1224, 1226, 1311, 1394, 1435, 1451, 1468, 1473, 1692, 1757, 2181, 3062, 3063, 3098, 3135, 3173, 3419, 3462
Zero-point energy: 304 kJ/mol
Entropy at 298.15 K (vibrations below 60 cm^-1 counted as 60): 387.5 J/(mol K)
Rotational constants (GHz): 5.127, 1.195, 0.981

C#CCC(=N)CC(C)=O, C7H9NO

Vibrational wavenumbers, cm⁻¹: 16, 36, 95, 105, 148, 185, 301, 326, 374, 437, 460, 485, 562, 640, 642, 662, 775, 856, 873, 912, 971, 981, 996, 1058, 1128, 1191, 1223, 1228, 1323, 1346, 1393, 1404, 1450, 1464, 1474, 1486, 1706, 1774, 2176, 3043, 3048, 3052, 3102, 3105, 3118, 3166, 3443, 3462
Zero-point energy: 378 kJ/mol
Entropy at 298.15 K (vibrations below 60 cm^-1 counted as 60): 416.6 J/(mol K)
Rotational constants (GHz): 2.106, 1.179, 0.932

C#CCC(=N)Cc1ccc([N+](=O)[O-])cc1, C11H10N2O2

Vibrational wavenumbers, cm⁻¹: 25, 32, 41, 56, 80, 131, 147, 212, 277, 318, 326, 356, 370, 418, 434, 475, 513, 528, 622, 642, 651, 654, 671, 710, 764, 796, 829, 854, 867, 872, 907, 962, 984, 994, 1003, 1014, 1036, 1086, 1121, 1134, 1196, 1200, 1224, 1239, 1307, 1315, 1338, 1348, 1386, 1408, 1449, 1462, 1482, 1534, 1586, 1648, 1655, 1711, 2182, 3035, 3054, 3072, 3119, 3185, 3190, 3235, 3235, 3426, 3460
Zero-point energy: 500 kJ/mol
Entropy at 298.15 K (vibrations below 60 cm^-1 counted as 60): 495.3 J/(mol K)
Rotational constants (GHz): 1.312, 0.263, 0.257

C#CCC(=N)[SiH3], C4H7NSi

Vibrational wavenumbers, cm⁻¹: 52, 108, 138, 238, 319, 343, 381, 508, 601, 638, 645, 665, 706, 872, 930, 953, 963, 975, 989, 1070, 1212, 1308, 1348, 1461, 1628, 2177, 2252, 2263, 2276, 3036, 3102, 3429, 3463
Zero-point energy: 246 kJ/mol
Entropy at 298.15 K (vibrations below 60 cm^-1 counted as 60): 362.4 J/(mol K)
Rotational constants (GHz): 3.954, 2.159, 1.505

C#CCC(=N)c1ccc(C)cc1, C11H11N

Vibrational wavenumbers, cm⁻¹: 33, 39, 71, 111, 117, 199, 268, 296, 332, 355, 411, 428, 455, 466, 564, 601, 648, 649, 668, 720, 768, 815, 831, 859, 899, 936, 968, 1000, 1005, 1007, 1021, 1040, 1064, 1134, 1196, 1216, 1238, 1244, 1301, 1327, 1340, 1403, 1418, 1445, 1468, 1496, 1501, 1554, 1616, 1662, 1680, 2181, 3039, 3043, 3083, 3106, 3129, 3173, 3175, 3199, 3214, 3448, 3462
Zero-point energy: 491 kJ/mol
Entropy at 298.15 K (vibrations below 60 cm^-1 counted as 60): 445.9 J/(mol K)
Rotational constants (GHz): 3.352, 0.430, 0.383